**Calculated vibrations (isolated molecules, harmonic)**

ClCCO/C=C\Cc1ccccc1, C11H13ClO

Vibrational wavenumbers, cm⁻¹: 42, 44, 51, 69, 104, 130, 161, 244, 284, 327, 338, 379, 409, 484, 490, 601, 628, 704, 710, 750, 754, 791, 793, 836, 860, 913, 931, 952, 956, 987, 1004, 1020, 1042, 1051, 1068, 1079, 1103, 1144, 1172, 1199, 1208, 1227, 1238, 1273, 1291, 1327, 1332, 1342, 1364, 1396, 1428, 1483, 1489, 1494, 1512, 1532, 1632, 1652, 1708, 3034, 3046, 3090, 3096, 3128, 3141, 3166, 3169, 3175, 3186, 3194, 3200, 3206
Zero-point energy: 134.9 kcal/mol
Entropy at 298.15 K (vibrations below 60 cm^-1 counted as 60): 474.8 J/(mol K)
Rotational constants (GHz): 0.814, 0.566, 0.398

C=C(CO/C=C/CF)[Si](C)(C)C, C9H17FOSi

Vibrational wavenumbers, cm⁻¹: 26, 38, 58, 83, 115, 127, 147, 152, 163, 170, 175, 179, 208, 218, 230, 302, 341, 369, 384, 463, 527, 576, 651, 679, 683, 701, 706, 722, 772, 781, 824, 864, 866, 876, 958, 960, 970, 990, 1017, 1019, 1041, 1163, 1238, 1244, 1272, 1278, 1285, 1287, 1293, 1317, 1371, 1393, 1415, 1454, 1457, 1462, 1465, 1468, 1472, 1480, 1509, 1518, 1657, 1705, 3000, 3026, 3028, 3030, 3050, 3059, 3107, 3109, 3110, 3111, 3112, 3115, 3116, 3128, 3187, 3208, 3208
Zero-point energy: 151.6 kcal/mol
Entropy at 298.15 K (vibrations below 60 cm^-1 counted as 60): 538.6 J/(mol K)
Rotational constants (GHz): 1.536, 0.321, 0.304

CS/C=C(/O)CCC(C)=O, C7H12O2S

Vibrational wavenumbers, cm⁻¹: 22, 45, 47, 98, 108, 141, 171, 198, 236, 287, 318, 396, 438, 458, 487, 580, 654, 673, 726, 746, 784, 819, 870, 929, 945, 973, 994, 999, 1046, 1084, 1183, 1212, 1226, 1269, 1313, 1351, 1377, 1389, 1411, 1427, 1451, 1473, 1473, 1478, 1487, 1490, 1704, 1760, 3032, 3045, 3048, 3049, 3073, 3119, 3122, 3138, 3145, 3167, 3168, 3638
Zero-point energy: 113.6 kcal/mol
Entropy at 298.15 K (vibrations below 60 cm^-1 counted as 60): 462.8 J/(mol K)
Rotational constants (GHz): 2.627, 0.501, 0.449

CO/C(CC(F)F)=N\CS, C5H9F2NOS

Vibrational wavenumbers, cm⁻¹: 48, 54, 71, 96, 126, 179, 223, 228, 276, 327, 348, 389, 470, 490, 562, 649, 695, 717, 808, 835, 892, 1017, 1043, 1099, 1112, 1137, 1146, 1182, 1196, 1235, 1262, 1298, 1315, 1353, 1406, 1427, 1478, 1486, 1494, 1515, 1523, 1722, 2713, 3051, 3071, 3101, 3124, 3137, 3139, 3162, 3169
Zero-point energy: 90.9 kcal/mol
Entropy at 298.15 K (vibrations below 60 cm^-1 counted as 60): 447.2 J/(mol K)
Rotational constants (GHz): 1.651, 0.627, 0.571

CC(=O)O/C=N/C(=O)C[Si](C)(C)C, C8H15NO3Si

Vibrational wavenumbers, cm⁻¹: 10, 24, 38, 60, 100, 101, 111, 133, 142, 157, 162, 166, 181, 216, 222, 251, 256, 268, 350, 452, 506, 557, 590, 633, 645, 681, 691, 702, 706, 725, 744, 824, 828, 854, 877, 878, 893, 992, 1009, 1020, 1073, 1087, 1145, 1177, 1226, 1285, 1291, 1295, 1301, 1371, 1412, 1450, 1455, 1456, 1459, 1468, 1470, 1476, 1478, 1485, 1709, 1754, 1840, 3028, 3030, 3030, 3058, 3068, 3111, 3112, 3113, 3114, 3118, 3122, 3127, 3143, 3166, 3188
Zero-point energy: 139.3 kcal/mol
Entropy at 298.15 K (vibrations below 60 cm^-1 counted as 60): 563.7 J/(mol K)
Rotational constants (GHz): 1.668, 0.257, 0.242